**Computed enthalpies of isomers (gas phase, 298.15 K)**

C11H11N3O2 (±0.011 eV):

isomer: ΔH relative to the lowest isomer listed (eV)
N#Cc1ccc(/C=N\OC(=O)CCN)cc1: 0.116
N#Cc1ccc(/C=N/OC(=O)CCN)cc1: 0.000

C11H19N7OSSi (±0.04 eV):

Cc1nc(NC[Si](C)(C)C)sc1N(C)C(=O)n1ncnn1: 0.000
CSCN(c1nonc1/N=C/n1cnnc1C)[Si](C)(C)C: 1.250

C11H9NO3 (±0.03 eV):

O=C(O)c1cc(Cc2ccccc2)on1: 0.208
c1ccc(Oc2cc([C@H]3CO3)on2)cc1: 2.557
COc1ccc(-c2cc(C=O)on2)cc1: 1.438
Cc1ccc(-c2cc(C(=O)O)no2)cc1: 0.000
COc1ccc(-c2cc(C=O)no2)cc1: 1.348
CC(=O)c1cc(Oc2ccccc2)no1: 1.274

C8H11NO2 (±0.009 eV):

CC/C=C\C(=O)OCCC#N: 0.095
CC/C=C/C(=O)OCCC#N: 0.000

C18H22O3S2 (±0.014 eV):

O=C(O[C@H]1O[C@@H]2[C@H](CCS1)C[C@H]1CSCC[C@H]12)c1ccccc1: 0.092
O=C(O[C@H]1O[C@H]2[C@@H](CCS1)C[C@H]1CSCC[C@H]12)c1ccccc1: 0.100
O=C(O[C@H]1O[C@H]2[C@@H](CCS1)C[C@@H]1CSCC[C@@H]12)c1ccccc1: 0.000
O=C(O[C@H]1O[C@@H]2[C@H](CCS1)C[C@@H]1CSCC[C@H]12)c1ccccc1: 0.122

C10H14O4 (±0.01 eV):

COC(=O)[C@H]1CCC=C[C@@H]1CC(=O)O: 0.000
COC(=O)[C@H]1CCC=C[C@H]1CC(=O)O: 0.031

C7H13BN2O2 (±0.02 eV):

CC(C)Cc1cn(B(O)O)cn1: 0.000
N#C[C@](N)(CC1CCC1)B(O)O: 2.014

C9H16O2Si (±0.01 eV):

C=C[C@H](O/C=C/C=O)[Si](C)(C)C: 0.000
C=C[C@H](O/C=C\C=O)[Si](C)(C)C: 0.094